Calculated positions (Å) and forces (meV/Å, ±9), distorted molecules. Atoms in the order of the SMILES, hydrogens last

O=C=C/C=C\Cc1ccccc1

Energy above the relaxed shape: 389 meV

O1: at (-2.127, 4.748, 1.591); force (5, -3, -11)
C2: at (-1.841, 3.780, 1.019); force (4, -14, 2)
C3: at (-1.516, 2.675, 0.371); force (0, 26, 8)
C4: at (-0.322, 2.593, -0.462); force (-6, -8, 6)
C5: at (0.071, 1.511, -1.149); force (-10, 11, 5)
C6: at (-0.633, 0.190, -1.191); force (13, -9, -7)
C7: at (0.102, -0.889, -0.425); force (6, 17, 12)
C8: at (0.363, -2.127, -1.005); force (-151, -5, -404)
C9: at (1.024, -3.123, -0.291); force (-1032, 447, -2237)
C10: at (1.379, -2.812, 0.961); force (3258, -4896, 3533)
C11: at (1.175, -1.654, 1.605); force (-828, 2321, 238)
C12: at (0.519, -0.662, 0.888); force (-117, 417, 88)
H13: at (-2.188, 1.843, 0.513); force (-5, -8, -1)
H14: at (0.289, 3.484, -0.509); force (1, 3, -1)
H15: at (0.998, 1.580, -1.704); force (4, 0, -7)
H16: at (-0.740, -0.132, -2.229); force (-2, 3, 15)
H17: at (-1.645, 0.286, -0.793); force (-8, 2, -7)
H18: at (0.049, -2.314, -2.024); force (-31, 47, -36)
H19: at (1.220, -4.078, -0.757); force (77, 10, 203)
H20: at (1.945, -3.660, 1.572); force (-1195, 1792, -1286)
H21: at (1.489, -1.464, 2.622); force (51, -196, -84)
H22: at (0.335, 0.304, 1.342); force (-32, 45, -28)

C=C(C)CC(=O)OC(=O)C[C@H]1CO1

Energy above the relaxed shape: 1195 meV

C1: at (0.306, 0.701, 2.968); force (5, -5, -13)
C2: at (0.195, -0.500, 2.400); force (7, 0, 15)
C3: at (-0.586, -1.622, 3.013); force (7, -5, -13)
C4: at (0.878, -0.790, 1.096); force (-1, -23, -7)
C5: at (-0.077, -0.961, -0.052); force (7, -2, -39)
O6: at (-1.268, -0.847, -0.031); force (0, 8, 9)
O7: at (0.617, -1.324, -1.182); force (26, -14, 38)
C8: at (0.046, -1.164, -2.438); force (-146, -50, -64)
O9: at (0.205, -2.018, -3.253); force (48, -52, -26)
C10: at (-0.606, 0.173, -2.690); force (326, -735, 87)
C11: at (0.346, 1.310, -2.428); force (452, -3266, -1632)
C12: at (-0.226, 2.367, -1.777); force (4566, 8549, -1234)
O13: at (0.623, 1.596, -1.055); force (318, -1887, 1512)
H14: at (-0.175, 0.919, 3.911); force (-5, 5, 7)
H15: at (0.876, 1.491, 2.499); force (-1, 2, 8)
H16: at (0.060, -2.483, 3.197); force (-13, 15, -3)
H17: at (-1.034, -1.318, 3.956); force (0, -3, 5)
H18: at (-1.380, -1.946, 2.339); force (-3, -5, 1)
H19: at (1.551, 0.017, 0.811); force (10, 11, 0)
H20: at (1.479, -1.702, 1.153); force (-4, 0, 4)
H21: at (-0.919, 0.179, -3.732); force (13, 47, -2)
H22: at (-1.478, 0.269, -2.048); force (27, -8, -14)
H23: at (1.224, 1.352, -3.063); force (-211, 373, -76)
H24: at (-1.164, 2.636, -1.539); force (-3405, -203, 976)
H25: at (0.402, 3.478, -2.015); force (-2023, -2751, 463)

C=C(C#CC)CO/C=C\Cc1ccccc1

Energy above the relaxed shape: 2334 meV

C1: at (-0.495, -2.781, 2.619); force (1083, 832, -3097)
C2: at (-0.588, -2.610, 1.233); force (1313, 448, 3136)
C3: at (0.558, -2.069, 0.541); force (1045, 659, -1860)
C4: at (1.432, -1.604, -0.208); force (-1298, -351, 1755)
C5: at (2.515, -0.932, -0.982); force (-3058, 2045, 3483)
C6: at (-1.855, -2.916, 0.487); force (2851, -122, -1814)
O7: at (-2.208, -1.841, -0.367); force (-610, 643, 190)
C8: at (-2.677, -0.679, 0.339); force (902, -6858, -718)
C9: at (-2.252, 0.450, 0.021); force (438, 6742, -2327)
C10: at (-1.401, 0.825, -1.178); force (1171, -281, 1448)
C11: at (-0.185, 1.653, -0.860); force (-877, -2328, 5733)
C12: at (0.506, 2.385, -1.704); force (-2792, 24, -5475)
C13: at (1.590, 3.108, -1.444); force (4008, 2838, 511)
C14: at (2.131, 3.109, -0.182); force (-3035, -2457, 2276)
C15: at (1.402, 2.309, 0.851); force (2861, 1296, -408)
C16: at (0.288, 1.586, 0.534); force (1216, 1937, -3721)
H17: at (0.434, -2.528, 3.150); force (-589, -262, -293)
H18: at (-1.320, -3.176, 3.127); force (-980, -414, 859)
H19: at (2.344, 0.165, -0.982); force (55, -558, 205)
H20: at (2.380, -1.236, -1.912); force (162, -1428, -4364)
H21: at (3.426, -1.128, -0.558); force (2306, -615, 684)
H22: at (-1.564, -3.827, -0.117); force (-1030, 1061, 167)
H23: at (-2.586, -3.121, 1.186); force (-1829, -652, 1325)
H24: at (-3.249, -0.982, 1.143); force (-1412, 14, 1598)
H25: at (-2.767, 1.295, 0.484); force (378, -146, 286)
H26: at (-1.073, -0.085, -1.587); force (586, -1353, -701)
H27: at (-1.835, 1.350, -1.966); force (-1771, 717, -1063)
H28: at (0.066, 2.425, -2.760); force (791, 19, 1329)
H29: at (2.096, 3.754, -2.194); force (-626, -728, 322)
H30: at (2.960, 3.628, 0.183); force (1227, 877, -73)
H31: at (1.927, 2.244, 1.854); force (-1044, 69, -1197)
H32: at (-0.113, 0.951, 1.215); force (-1441, -1673, 1805)